**Calculated vibrations (isolated molecules, harmonic)**

**Cl[C@@H]1O[C@H]1c1cccs1, C6H5ClOS**

Harmonic vibrations (cm^-1): 43, 92, 128, 250, 308, 324, 440, 511, 583, 593, 714, 761, 787, 818, 832, 860, 872, 922, 948, 1055, 1098, 1109, 1134, 1163, 1257, 1280, 1310, 1391, 1441, 1490, 1580, 3155, 3179, 3218, 3231, 3257
Zero-point energy: 252 kJ/mol
Entropy at 298.15 K (vibrations below 60 cm^-1 counted as 60): 381.7 J/(mol K)
Rotational constants (GHz): 3.408, 0.585, 0.530

**CCc1cccc([N+](=O)[O-])c1, C8H9NO2**

Harmonic vibrations (cm^-1): 27, 45, 126, 176, 192, 249, 309, 363, 403, 434, 498, 540, 578, 681, 702, 751, 792, 806, 824, 907, 922, 950, 997, 1004, 1019, 1072, 1093, 1118, 1119, 1182, 1243, 1274, 1326, 1349, 1362, 1387, 1415, 1476, 1496, 1505, 1514, 1522, 1591, 1632, 1669, 3039, 3049, 3090, 3121, 3123, 3177, 3205, 3216, 3239
Zero-point energy: 418 kJ/mol
Entropy at 298.15 K (vibrations below 60 cm^-1 counted as 60): 410.9 J/(mol K)
Rotational constants (GHz): 2.078, 0.727, 0.565

**C#CC[C@@](N)(C#N)C[Si](C)(C)C, C9H16N2Si**

Harmonic vibrations (cm^-1): 37, 62, 84, 117, 120, 145, 160, 171, 184, 190, 192, 205, 215, 226, 250, 290, 309, 346, 368, 396, 512, 569, 593, 625, 648, 668, 672, 680, 693, 705, 714, 780, 785, 818, 864, 865, 882, 900, 927, 963, 1028, 1064, 1114, 1187, 1258, 1284, 1290, 1296, 1299, 1316, 1389, 1452, 1456, 1461, 1464, 1470, 1473, 1477, 1481, 1659, 2176, 2290, 3019, 3024, 3027, 3030, 3047, 3073, 3095, 3103, 3106, 3109, 3111, 3125, 3126, 3460, 3478, 3567
Zero-point energy: 603 kJ/mol
Entropy at 298.15 K (vibrations below 60 cm^-1 counted as 60): 528.9 J/(mol K)
Rotational constants (GHz): 1.026, 0.592, 0.464